# Bond strengths (computed, gas phase, 298.15 K, ±2 kJ/mol)

## C#CC1CC(N)C(=O)O1

bond: radicals formed; bond dissociation enthalpy (kJ/mol)
- C-H: [C]#CC1CC(N)C(=O)O1 + hydrogen atom ([H]); 559.3
- C-C: [C]#C + NC1C[CH]OC1=O; 503.7
- C-H: C#CC1[CH]C(N)C(=O)O1 + hydrogen atom ([H]); 424.1
- N-H: C#CC1CC([NH])C(=O)O1 + hydrogen atom ([H]); 421.3
- C-H: C#C[C]1CC(N)C(=O)O1 + hydrogen atom ([H]); 361.0
- C-N: C#CC1C[CH]C(=O)O1 + amino radical ([NH2]); 343.6
- C-H: C#CC1C[C](N)C(=O)O1 + hydrogen atom ([H]); 340.2

## C#CC1CC(O)OC1=O

- C-H: [C]#CC1CC(O)OC1=O + hydrogen atom ([H]); 560.3
- C-C: [C]#C + O=C1[CH]CC(O)O1; 489.9
- O-H: C#CC1CC([O])OC1=O + hydrogen atom ([H]); 451.4
- C-H: C#CC1[CH]C(O)OC1=O + hydrogen atom ([H]); 430.6
- C-O: C#CC1C[CH]OC1=O + hydroxyl radical ([OH]); 423.4
- C-H: C#CC1C[C](O)OC1=O + hydrogen atom ([H]); 410.5
- C-H: C#C[C]1CC(O)OC1=O + hydrogen atom ([H]); 351.4

## C#CC1CC(OC(C)=O)C(=O)O1

- C-H: [C]#CC1CC(OC(C)=O)C(=O)O1 + hydrogen atom ([H]); 560.0
- C-C: [C]#C + CC(=O)OC1C[CH]OC1=O; 503.2
- C-H: C#CC1[CH]C(OC(C)=O)C(=O)O1 + hydrogen atom ([H]); 424.4
- C-O: C#CC1CC([O])C(=O)O1 + acetyl radical (C[C]=O); 417.3
- C-H: C#CC1CC(OC([CH2])=O)C(=O)O1 + hydrogen atom ([H]); 412.6
- C-C: C#CC1CC(O[C]=O)C(=O)O1 + methyl radical ([CH3]); 402.4
- C-H: C#CC1C[C](OC(C)=O)C(=O)O1 + hydrogen atom ([H]); 389.9
- C-H: C#C[C]1CC(OC(C)=O)C(=O)O1 + hydrogen atom ([H]); 361.0
- C-O: C#CC1C[CH]C(=O)O1 + CC([O])=O; 339.9

## C#CC1CC(OC(C)=O)OC1=O

- C-H: [C]#CC1CC(OC(C)=O)OC1=O + hydrogen atom ([H]); 560.7
- C-C: [C]#C + CC(=O)OC1C[CH]C(=O)O1; 490.8
- C-H: C#CC1C[C](OC(C)=O)OC1=O + hydrogen atom ([H]); 426.1
- C-H: C#CC1[CH]C(OC(C)=O)OC1=O + hydrogen atom ([H]); 424.1
- C-H: C#CC1CC(OC([CH2])=O)OC1=O + hydrogen atom ([H]); 412.8
- C-O: C#CC1CC([O])OC1=O + acetyl radical (C[C]=O); 411.1
- C-C: C#CC1CC(O[C]=O)OC1=O + methyl radical ([CH3]); 396.8
- C-O: C#CC1C[CH]OC1=O + CC([O])=O; 382.9
- C-H: C#C[C]1CC(OC(C)=O)OC1=O + hydrogen atom ([H]); 351.2